## Electron affinities of radicals, calculated (isolated molecules, 298.15 K, ±0.4 kcal/mol)

radical: anion; electron affinity (kcal/mol)
NCCC([O])CF: NCCC([O-])CF; 55.1
NCCC([O])CN: NCCC([O-])CN; 57.3
NCCC([O])COO: NCCC([O-])COO; 50.4
NCCC(O)CO[O]: NCCC(O)CO[O-]; 48.6
NCCC(O)C[S]: NCCC(O)C[S-]; 55.7